## Geometry (calculated, isolated molecules, Å, at the energy minimum)

18
C8H8O2
H -2.434 0.378 -1.355
C -0.539 0.429 -0.298
C -0.476 2.589 0.048
H 3.119 -2.172 0.185
H 0.238 -0.556 1.942
O 0.202 1.429 0.257
H -0.691 -1.602 -0.730
C -0.001 -0.952 -0.186
O 1.417 -2.134 1.350
H -0.012 3.479 0.430
H -0.621 -2.082 1.614
C 1.410 -1.139 -0.696
C 2.102 -1.818 0.214
H 1.768 -0.818 -1.659
H -2.353 3.091 -0.921
C -1.628 2.355 -0.624
C 0.169 -1.417 1.277
C -1.669 0.940 -0.850

Structure: C1=C[C@H](c2ccco2)CO1